Bond lengths and angles (computed, gas phase, atoms numbered as in the SMILES, hydrogens last):

**CC[C@H]1CN(C2CC2)CCO1**

| bond | length (Å) |
| --- | --- |
| C1-C2 | 1.521 |
| C2-C3 | 1.514 |
| C3-C4 | 1.518 |
| C4-N5 | 1.457 |
| N5-C6 | 1.432 |
| C6-C7 | 1.496 |
| C7-C8 | 1.508 |
| N5-C9 | 1.456 |
| C9-C10 | 1.513 |
| C10-O11 | 1.415 |
| O11-C3 | 1.422 |
| C8-C6 | 1.496 |
| C1-H12 | 1.087 |
| C1-H13 | 1.091 |
| C1-H14 | 1.089 |
| C2-H15 | 1.092 |
| C2-H16 | 1.092 |
| C3-H17 | 1.099 |
| C4-H18 | 1.091 |
| C4-H19 | 1.103 |
| C6-H20 | 1.090 |
| C7-H21 | 1.079 |
| C7-H22 | 1.079 |
| C8-H23 | 1.079 |
| C8-H24 | 1.079 |
| C9-H25 | 1.091 |
| C9-H26 | 1.102 |
| C10-H27 | 1.088 |
| C10-H28 | 1.096 |

| angle | value (degrees) |
| --- | --- |
| C1-C2-C3 | 112.7 |
| C2-C3-C4 | 112.3 |
| C2-C3-O11 | 107.7 |
| C4-C3-O11 | 110.0 |
| C3-C4-N5 | 110.4 |
| C4-N5-C6 | 111.3 |
| C4-N5-C9 | 109.7 |
| C6-N5-C9 | 111.4 |
| N5-C6-C7 | 117.4 |
| N5-C6-C8 | 117.4 |
| C7-C6-C8 | 60.5 |
| C6-C7-C8 | 59.7 |
| C7-C8-C6 | 59.7 |
| N5-C9-C10 | 109.3 |

**CC[C@H]1CN(CC)CCO1**

| bond | length (Å) |
| --- | --- |
| C1-C2 | 1.521 |
| C2-C3 | 1.513 |
| C3-C4 | 1.517 |
| C4-N5 | 1.457 |
| N5-C6 | 1.457 |
| C6-C7 | 1.518 |
| N5-C8 | 1.456 |
| C8-C9 | 1.513 |
| C9-O10 | 1.414 |
| O10-C3 | 1.421 |
| C1-H11 | 1.089 |
| C1-H12 | 1.091 |
| C1-H13 | 1.087 |
| C2-H14 | 1.092 |
| C2-H15 | 1.092 |
| C3-H16 | 1.100 |
| C4-H17 | 1.104 |
| C4-H18 | 1.091 |
| C6-H19 | 1.103 |
| C6-H20 | 1.091 |
| C7-H21 | 1.089 |
| C7-H22 | 1.088 |
| C7-H23 | 1.089 |
| C8-H24 | 1.103 |
| C8-H25 | 1.089 |
| C9-H26 | 1.088 |
| C9-H27 | 1.096 |

| angle | value (degrees) |
| --- | --- |
| C1-C2-C3 | 112.7 |
| C2-C3-C4 | 112.3 |
| C2-C3-O10 | 107.8 |
| C4-C3-O10 | 110.0 |
| C3-C4-N5 | 111.0 |
| C4-N5-C6 | 110.1 |
| C4-N5-C8 | 108.9 |
| C6-N5-C8 | 112.1 |
| N5-C6-C7 | 113.2 |
| N5-C8-C9 | 109.7 |
| C8-C9-O10 | 111.3 |
| C9-O10-C3 | 110.6 |

**CC[C@H]1CN(CO)CCO1**

| bond | length (Å) |
| --- | --- |
| C1-C2 | 1.521 |
| C2-C3 | 1.513 |
| C3-C4 | 1.516 |
| C4-N5 | 1.459 |
| N5-C6 | 1.444 |
| C6-O7 | 1.405 |
| N5-C8 | 1.456 |
| C8-C9 | 1.514 |
| C9-O10 | 1.414 |
| O10-C3 | 1.422 |
| C1-H11 | 1.090 |
| C1-H12 | 1.087 |
| C1-H13 | 1.089 |
| C2-H14 | 1.092 |
| C2-H15 | 1.092 |
| C3-H16 | 1.099 |
| C4-H17 | 1.103 |
| C4-H18 | 1.089 |
| C6-H19 | 1.097 |
| C6-H20 | 1.094 |
| O7-H21 | 0.961 |
| C8-H22 | 1.091 |
| C8-H23 | 1.101 |
| C9-H24 | 1.088 |
| C9-H25 | 1.096 |

| angle | value (degrees) |
| --- | --- |
| C1-C2-C3 | 112.7 |
| C2-C3-C4 | 112.3 |
| C2-C3-O10 | 107.7 |
| C4-C3-O10 | 109.9 |
| C3-C4-N5 | 110.2 |
| C4-N5-C6 | 111.6 |
| C4-N5-C8 | 109.6 |
| C6-N5-C8 | 111.6 |
| N5-C6-O7 | 111.3 |
| N5-C8-C9 | 109.1 |
| C8-C9-O10 | 111.2 |
| C9-O10-C3 | 111.1 |

**CC[C@H]1CN(N(C)C)CCO1**

| bond | length (Å) |
| --- | --- |
| C1-C2 | 1.521 |
| C2-C3 | 1.514 |
| C3-C4 | 1.520 |
| C4-N5 | 1.459 |
| N5-N6 | 1.429 |
| N6-C7 | 1.450 |
| N6-C8 | 1.457 |
| N5-C9 | 1.451 |
| C9-C10 | 1.515 |
| C10-O11 | 1.416 |
| O11-C3 | 1.420 |
| C1-H12 | 1.089 |
| C1-H13 | 1.090 |
| C1-H14 | 1.087 |
| C2-H15 | 1.092 |
| C2-H16 | 1.092 |
| C3-H17 | 1.099 |
| C4-H18 | 1.100 |
| C4-H19 | 1.091 |
| C7-H20 | 1.099 |
| C7-H21 | 1.089 |
| C7-H22 | 1.086 |
| C8-H23 | 1.088 |
| C8-H24 | 1.098 |
| C8-H25 | 1.088 |
| C9-H26 | 1.089 |
| C9-H27 | 1.101 |
| C10-H28 | 1.096 |
| C10-H29 | 1.088 |

| angle | value (degrees) |
| --- | --- |
| C1-C2-C3 | 112.6 |
| C2-C3-C4 | 112.2 |
| C2-C3-O11 | 107.6 |
| C4-C3-O11 | 109.9 |
| C3-C4-N5 | 109.1 |
| C4-N5-N6 | 115.4 |
| C4-N5-C9 | 110.0 |
| N6-N5-C9 | 110.4 |
| N5-N6-C7 | 109.3 |
| N5-N6-C8 | 114.7 |
| C7-N6-C8 | 111.1 |
| N5-C9-C10 | 108.4 |
| C9-C10-O11 | 111.2 |
| C10-O11-C3 | 111.0 |